Proton affinities (computed, isolated molecules, 298.15 K, ±0.5 kcal/mol)

O=C(CCCl)OP(=O)(O)O

ion formed: atom, proton affinity (kcal/mol)
O=C(CCCl)OP(O)(O)=[OH+]: O, 203.5
O=P(O)(O)OC(=[OH+])CCCl: O, 196.1

O=C(CCO)OP(=O)(O)O

O=C(CCO)OP(O)(O)=[OH+]: O, 209.0
O=P(O)(O)OC(=[OH+])CCO: O, 199.5

O=C(CF)OP(=O)(O)O

O=C(CF)OP(O)(O)=[OH+]: O, 195.8
O=P(O)(O)OC(=[OH+])CF: O, 184.8

O=C(CO)OP(=O)(O)O

O=C(CO)OP(O)(O)=[OH+]: O, 198.1
O=P(O)(O)OC(=[OH+])CO: O, 190.7
O=C(CO)[OH+]P(=O)(O)O: O, 171.0

O=C(COC(F)(F)F)OP(=O)(O)O

O=C(COC(F)(F)F)OP(O)(O)=[OH+]: O, 197.3
O=P(O)(O)OC(=[OH+])COC(F)(F)F: O, 190.9

O=C(C[SiH3])OP(=O)(O)O

O=C(C[SiH3])OP(O)(O)=[OH+]: O, 202.9
O=P(O)(O)OC(=[OH+])C[SiH3]: O, 200.7